# Reaction enthalpies from bond strengths, calculated (isolated molecules, 298.15 K, bond dissociation enthalpies in kJ/mol, ±2 kJ/mol)

O=C(NCC(F)(F)F)c1ccccc1 + [H][H] → FC(F)F + CNC(=O)c1ccccc1; broken C-C in O=C(NCC(F)(F)F)c1ccccc1 386, H-H in [H][H] 435; formed C-H in FC(F)F 446, C-H in CNC(=O)c1ccccc1 391; ΔH 821 - 837 = -16 kJ/mol